Calculated geometry (isolated molecules, Å, at the energy minimum)

**CC(C)c1cc(B(O)OC(F)(F)F)c2ccnnc2c1, C12H12BF3N2O2**

32
C12H12BF3N2O2
C 0.7048 -3.3699 -0.3977
C 0.6838 -2.6160 0.9308
C -0.5741 -2.9567 1.7287
C 0.8065 -1.1264 0.7215
C -0.1650 -0.4327 -0.0483
C -0.1269 0.9272 -0.2799
B -1.2629 1.5493 -1.1398
O -1.3745 2.8796 -1.3444
O -2.1654 0.6272 -1.6899
C -3.2835 0.9665 -2.3336
F -3.0435 1.7883 -3.3697
F -3.8720 -0.1157 -2.8022
F -4.1460 1.6029 -1.5364
C 0.9574 1.6741 0.2918
C 1.1654 3.0583 0.1630
C 2.2640 3.6027 0.7783
N 3.1628 2.8923 1.5036
N 2.9987 1.6090 1.6413
C 1.9305 0.9926 1.0589
C 1.8369 -0.4073 1.2622
H 0.6680 -4.4449 -0.2231
H -0.1561 -3.1045 -1.0123
H 1.6068 -3.1438 -0.9648
H 1.5528 -2.9295 1.5135
H -1.4716 -2.6591 1.1848
H -0.6324 -4.0306 1.9042
H -0.5790 -2.4489 2.6922
H -0.9795 -1.0025 -0.4759
H -2.0803 3.1584 -1.9311
H 0.4863 3.6773 -0.3999
H 2.4788 4.6595 0.7166
H 2.6090 -0.8769 1.8576

Rotational constants (GHz): 0.412, 0.233, 0.158

**COCC[C@H](CO)COC, C7H16O3**

26
C7H16O3
C 3.4207 1.7412 0.9138
O 2.1799 1.0981 1.0762
C 1.1934 1.6520 0.2275
C -0.1087 0.9186 0.4502
C 0.0015 -0.5903 0.2375
C 0.5817 -0.9527 -1.1271
O -0.0616 -0.2968 -2.2051
C -1.3353 -1.2697 0.4638
O -2.2512 -0.8702 -0.5454
C -3.5107 -1.4786 -0.3694
H 4.1265 1.2649 1.5883
H 3.3496 2.8054 1.1600
H 3.7842 1.6460 -0.1144
H 1.0690 2.7186 0.4494
H 1.5081 1.5664 -0.8187
H -0.8535 1.3319 -0.2299
H -0.4537 1.1059 1.4694
H 0.6861 -0.9947 0.9881
H 0.5411 -2.0408 -1.2546
H 1.6294 -0.6598 -1.1715
H -1.0060 -0.4305 -2.0755
H -1.2171 -2.3598 0.4287
H -1.7411 -1.0051 1.4480
H -4.1547 -1.1433 -1.1769
H -3.4271 -2.5686 -0.4013
H -3.9504 -1.1879 0.5886

Rotational constants (GHz): 2.708, 0.607, 0.559

**Nc1ccc(C[C@H](CC=O)c2ccccc2)cc1, C16H17NO**

35
C16H17NO
N 3.2602 1.8645 3.1415
C 2.0617 1.6004 2.4677
C 1.4211 0.3697 2.6097
C 0.2657 0.0910 1.8911
C -0.2860 1.0240 1.0159
C -1.4985 0.7087 0.1878
C -1.1302 0.2184 -1.2268
C -2.3774 0.1116 -2.0967
C -2.9314 1.4386 -2.5376
O -2.4157 2.5081 -2.3186
C -0.3657 -1.0806 -1.1596
C -1.0097 -2.2852 -0.8701
C -0.2903 -3.4692 -0.7570
C 1.0902 -3.4666 -0.9283
C 1.7426 -2.2731 -1.2138
C 1.0177 -1.0915 -1.3275
C 0.3626 2.2509 0.8780
C 1.5184 2.5401 1.5900
H 3.3689 1.3456 3.9970
H 3.4343 2.8444 3.2927
H 1.8332 -0.3734 3.2805
H -0.2107 -0.8743 2.0092
H -2.1199 1.6003 0.0934
H -2.0964 -0.0633 0.6792
H -0.4796 0.9735 -1.6726
H -3.1841 -0.4278 -1.5899
H -2.1755 -0.4591 -3.0095
H -3.8723 1.3849 -3.1147
H -2.0827 -2.3032 -0.7263
H -0.8067 -4.3927 -0.5344
H 1.6508 -4.3862 -0.8386
H 2.8155 -2.2594 -1.3447
H 1.5310 -0.1617 -1.5363
H -0.0458 2.9932 0.2027
H 2.0048 3.4994 1.4666

Rotational constants (GHz): 0.493, 0.335, 0.224

**C=C[C@H](NC(C)=O)OC(=O)CCC, C9H15NO3**

28
C9H15NO3
C -2.2041 -0.9452 3.1330
C -1.7135 -1.0911 1.9050
C -0.9900 0.0212 1.2136
N -1.5613 0.3455 -0.0512
C -1.5913 1.6384 -0.5065
C -2.0536 1.7941 -1.9325
O -1.2624 2.5826 0.1837
O 0.4329 -0.2719 1.0941
C 0.7851 -1.2544 0.2509
O -0.0082 -1.9317 -0.3619
C 2.2805 -1.3650 0.1436
C 2.9004 -0.0736 -0.3948
C 2.3403 0.3142 -1.7557
H -2.0909 -0.0169 3.6771
H -2.7329 -1.7492 3.6233
H -1.8229 -2.0193 1.3611
H -1.0026 0.9261 1.8125
H -1.7091 -0.4108 -0.6969
H -1.1766 1.8234 -2.5789
H -2.5786 2.7392 -2.0286
H -2.6949 0.9766 -2.2545
H 2.6805 -1.5865 1.1334
H 2.4915 -2.2046 -0.5156
H 2.7240 0.7291 0.3204
H 3.9794 -0.2138 -0.4617
H 1.2676 0.5062 -1.6966
H 2.8159 1.2183 -2.1310
H 2.4950 -0.4811 -2.4853

Rotational constants (GHz): 0.854, 0.652, 0.447

**COC[C@H]1C(=O)N[C@@H]1[S@](C)=O, C6H11NO3S**

22
C6H11NO3S
C -2.4511 0.2517 -1.8655
O -1.1871 -0.0164 -1.2947
C -0.5761 1.1614 -0.8157
C 0.7601 0.7803 -0.2405
C 1.5055 1.8858 0.5358
O 1.9536 2.9646 0.2672
N 1.4399 1.1541 1.6955
C 0.7426 0.0266 1.1091
S 1.7497 -1.4784 1.1546
C 0.4784 -2.5321 0.4513
O 1.8800 -1.8332 2.5881
H -2.3600 0.9353 -2.7136
H -3.1280 0.6925 -1.1284
H -2.8592 -0.6941 -2.2080
H -0.4388 1.8853 -1.6259
H -1.2041 1.6308 -0.0477
H 1.3879 0.3054 -0.9948
H 1.8245 1.2899 2.6161
H -0.2344 -0.1917 1.5438
H -0.3622 -2.5545 1.1425
H 0.9055 -3.5258 0.3485
H 0.1732 -2.1379 -0.5176

Rotational constants (GHz): 1.102, 0.758, 0.481

**COC[C@H]1C(=O)N[C@@H]1[S@@](C)=O, C6H11NO3S**

22
C6H11NO3S
C -0.6658 2.9054 0.6249
O -0.5639 1.5761 0.1610
C 0.7739 1.2273 -0.1231
C 0.7841 -0.1850 -0.6416
C 2.1679 -0.8534 -0.7301
O 3.1860 -0.6445 -1.3262
N 1.8052 -1.7960 0.2037
C 0.4543 -1.2972 0.3804
S -0.8144 -2.4768 -0.1901
C -2.1984 -1.3854 0.1526
O -0.6750 -2.5693 -1.6614
H -1.7144 3.0969 0.8306
H -0.3100 3.6123 -0.1292
H -0.0858 3.0469 1.5414
H 1.1985 1.9004 -0.8752
H 1.3863 1.3094 0.7845
H 0.2210 -0.2922 -1.5681
H 2.2634 -2.6336 0.5234
H 0.2005 -0.9740 1.3913
H -2.0398 -0.4268 -0.3370
H -2.2935 -1.2573 1.2299
H -3.0803 -1.8833 -0.2418

Rotational constants (GHz): 1.070, 0.826, 0.525